Computed positions (Å) and forces (eV/Å, ±0.009), distorted molecules. Atoms in the order of the SMILES, hydrogens last

**C#C[C@H]1COC(=O)[C@H]1N**

Energy above the relaxed shape: 0.681 eV

atom x y z Fx Fy Fz
C1 -1.012 -2.468 -0.198 0.030 0.119 0.101
C2 -0.425 -1.503 0.238 -0.191 -0.961 0.087
C3 0.303 -0.382 0.809 -0.251 1.317 -2.214
C4 1.708 -0.266 0.240 1.242 -0.975 -1.179
O5 1.608 0.343 -1.055 -2.239 1.669 -0.471
C6 0.416 1.098 -1.082 -0.796 1.631 -3.122
O7 0.010 1.795 -2.064 2.032 -2.994 3.857
C8 -0.350 0.954 0.280 4.038 0.670 0.007
N9 -1.714 1.016 0.247 -3.206 0.245 -0.650
H10 -1.533 -3.342 -0.545 0.224 0.433 0.071
H11 0.387 -0.416 1.837 -0.330 -0.191 2.173
H12 2.205 -1.234 0.030 -0.530 0.328 0.393
H13 2.442 0.326 0.786 -0.486 0.153 0.582
H14 0.085 1.814 0.882 -0.503 -0.923 -0.403
H15 -2.105 1.866 -0.211 0.793 -0.966 0.518
H16 -2.108 0.204 -0.241 0.170 0.449 0.250

**CP(C)/C=C(/O)Cc1ccccc1**

Energy above the relaxed shape: 1.836 eV

atom x y z Fx Fy Fz
C1 2.504 -0.864 -1.051 -1.291 -1.709 -1.569
P2 0.903 -1.871 -1.140 0.331 0.742 -0.735
C3 1.344 -2.814 -2.705 -3.998 1.500 0.383
C4 -0.222 -0.562 -1.858 -0.643 -0.441 1.732
C5 -1.327 -0.093 -1.148 2.537 -0.629 -0.962
O6 -2.042 0.970 -1.661 -1.626 -1.606 4.076
C7 -1.722 -0.571 0.290 1.008 6.924 -2.280
C8 -1.176 0.492 1.295 -2.240 0.402 -2.281
C9 -1.811 1.728 1.498 0.522 0.288 0.484
C10 -1.215 2.647 2.402 -2.219 -1.329 -1.636
C11 -0.098 2.326 3.101 2.567 0.846 1.423
C12 0.610 1.127 2.861 -4.447 0.984 -2.771
C13 0.005 0.259 1.860 4.575 -1.766 3.584
H14 3.302 -1.566 -0.856 0.325 0.142 0.084
H15 2.370 -0.147 -0.326 0.026 1.456 2.023
H16 2.625 -0.324 -1.979 0.312 -0.113 -0.434
H17 2.071 -3.513 -2.517 1.982 -1.354 0.140
H18 1.485 -2.085 -3.489 0.667 -0.094 -0.328
H19 0.391 -3.350 -2.956 0.856 0.234 0.085
H20 0.140 -0.110 -2.792 -0.530 0.034 0.237
H21 -1.682 1.196 -2.458 1.458 0.851 -3.111
H22 -1.274 -1.413 0.515 1.429 -4.535 0.809
H23 -2.734 -0.436 0.277 -2.877 -0.759 0.423
H24 -2.726 1.961 0.946 0.314 0.013 0.352
H25 -1.759 3.532 2.605 -0.173 0.874 0.113
H26 0.291 3.149 3.799 -0.414 -1.638 -0.846
H27 1.422 0.910 3.426 2.385 -0.902 1.188
H28 0.521 -0.761 1.750 -0.837 1.584 -0.181

**C(=C\Oc1ccccc1)/OCC1CCC1**

Energy above the relaxed shape: 5.309 eV

atom x y z Fx Fy Fz
C1 -0.690 -0.077 1.243 2.295 -2.191 -2.929
C2 -0.158 -1.158 0.388 -7.477 2.763 6.920
O3 -0.972 -2.324 0.533 1.062 0.608 -2.275
C4 -1.290 -2.829 -0.720 -2.223 1.108 -3.393
C5 -1.366 -2.070 -2.063 2.954 1.369 6.309
C6 -1.656 -2.723 -3.180 -1.343 -0.464 -1.816
C7 -2.204 -3.999 -3.158 0.477 -1.639 -0.031
C8 -2.162 -4.711 -1.950 -2.969 -3.697 -2.140
C9 -1.907 -4.083 -0.796 2.796 0.345 6.418
O10 0.009 1.139 1.313 -0.363 -2.242 -1.407
C11 1.142 1.132 0.411 5.337 2.199 10.935
C12 1.931 2.518 0.927 -2.033 0.248 -1.793
C13 1.096 3.782 0.849 -4.786 1.530 -3.147
C14 1.786 4.490 1.986 -2.434 -3.698 2.466
C15 2.130 2.936 2.388 -1.067 0.005 0.873
H16 -1.666 -0.151 1.819 1.655 0.132 -0.866
H17 0.649 -1.177 -0.175 3.508 -0.195 -2.456
H18 -0.954 -1.016 -2.046 -0.626 -1.361 -0.272
H19 -1.564 -2.136 -4.070 -0.229 -0.097 -0.629
H20 -2.587 -4.531 -4.037 0.458 0.501 0.225
H21 -2.587 -5.870 -1.922 1.180 3.265 -0.111
H22 -1.848 -4.553 0.343 -0.581 0.506 -3.251
H23 2.039 0.423 0.747 -2.508 0.395 -0.769
H24 1.044 1.162 -0.532 -1.683 0.016 -6.841
H25 2.840 2.749 0.350 -0.057 -0.745 0.135
H26 1.010 4.449 -0.048 0.512 -0.975 0.012
H27 -0.183 3.506 0.926 3.796 0.807 0.697
H28 2.665 5.010 1.780 1.058 1.069 -0.531
H29 1.058 4.939 2.701 1.104 0.139 -0.467
H30 1.309 2.540 3.080 1.386 0.428 -0.977
H31 3.122 2.710 2.683 0.805 -0.129 1.108

**COCc1ncccc1C(N)=O**

Energy above the relaxed shape: 0.330 eV

atom x y z Fx Fy Fz
C1 0.203 2.655 -0.661 0.793 -1.597 -2.171
O2 -0.982 1.866 -0.678 0.231 0.142 0.704
C3 -0.800 0.619 -1.315 -0.518 -0.702 0.061
C4 0.123 -0.351 -0.594 0.964 1.281 -1.165
N5 1.354 -0.469 -1.218 -2.207 0.572 0.747
C6 2.218 -1.263 -0.639 0.821 -0.059 -1.075
C7 1.970 -2.014 0.481 0.206 -0.375 1.223
C8 0.765 -1.851 1.138 -0.138 -0.328 -0.050
C9 -0.190 -0.976 0.598 -0.167 -0.979 0.640
C10 -1.524 -0.962 1.343 0.096 2.964 -1.522
N11 -2.253 0.217 1.203 1.208 -2.776 0.182
O12 -1.903 -1.886 1.991 -0.340 -1.441 0.946
H13 1.066 2.145 -0.206 -0.407 0.035 0.047
H14 0.480 2.856 -1.730 -0.068 0.027 0.843
H15 0.004 3.553 -0.175 -0.473 1.397 0.868
H16 -1.795 0.167 -1.388 0.093 0.214 0.023
H17 -0.427 0.781 -2.314 0.317 -0.043 -0.362
H18 3.149 -1.305 -1.183 0.343 -0.290 0.244
H19 2.746 -2.665 0.868 -0.181 0.021 -0.019
H20 0.506 -2.429 2.027 0.110 0.254 -0.278
H21 -1.830 0.992 0.778 0.314 1.326 -0.464
H22 -3.043 0.266 1.782 -0.996 0.357 0.580